Vibrations (calculated, isolated molecules, harmonic):

COCC(=O)/N=C\[SiH3], C4H9NO2Si:

Frequencies (harmonic, cm-1): 18, 74, 114, 135, 195, 260, 280, 312, 357, 415, 495, 542, 621, 633, 680, 781, 892, 906, 922, 967, 973, 1001, 1047, 1133, 1184, 1199, 1246, 1311, 1358, 1408, 1453, 1485, 1499, 1522, 1607, 1767, 2225, 2274, 2288, 2995, 3010, 3085, 3089, 3091, 3153
Zero-point energy: 335 kJ/mol
Entropy at 298.15 K (vibrations below 60 cm^-1 counted as 60): 404.7 J/(mol K)
Rotational constants (GHz): 4.205, 0.868, 0.763

C=CCCO/C=C/c1ccc(N)cc1, C12H15NO:

Frequencies (harmonic, cm-1): 28, 33, 55, 76, 98, 128, 174, 203, 238, 264, 292, 342, 367, 396, 411, 415, 454, 505, 524, 617, 648, 653, 692, 731, 812, 823, 828, 842, 850, 878, 892, 938, 948, 957, 968, 981, 1026, 1032, 1054, 1092, 1102, 1145, 1169, 1196, 1200, 1249, 1266, 1287, 1305, 1313, 1318, 1340, 1358, 1366, 1369, 1416, 1460, 1468, 1480, 1522, 1558, 1626, 1656, 1674, 1694, 1695, 3009, 3036, 3059, 3090, 3140, 3166, 3169, 3170, 3182, 3188, 3190, 3201, 3234, 3563, 3665
Zero-point energy: 643 kJ/mol
Entropy at 298.15 K (vibrations below 60 cm^-1 counted as 60): 497.0 J/(mol K)
Rotational constants (GHz): 2.908, 0.200, 0.194

C=CCCO/C=C\c1ccc(N)cc1, C12H15NO:

Frequencies (harmonic, cm-1): 13, 26, 54, 71, 95, 125, 142, 200, 269, 278, 283, 293, 379, 401, 416, 455, 471, 499, 560, 633, 647, 676, 713, 726, 758, 780, 828, 843, 850, 859, 896, 922, 938, 955, 977, 1004, 1025, 1033, 1058, 1090, 1095, 1146, 1152, 1173, 1202, 1228, 1250, 1282, 1295, 1308, 1320, 1340, 1360, 1367, 1405, 1453, 1460, 1472, 1481, 1522, 1557, 1623, 1655, 1672, 1694, 1707, 3012, 3036, 3063, 3090, 3142, 3158, 3165, 3165, 3169, 3182, 3185, 3233, 3236, 3564, 3666
Zero-point energy: 643 kJ/mol
Entropy at 298.15 K (vibrations below 60 cm^-1 counted as 60): 499.2 J/(mol K)
Rotational constants (GHz): 1.264, 0.296, 0.250

C#C[P@H]C[N+](=O)[O-], C3H4NO2P:

Frequencies (harmonic, cm-1): 46, 71, 126, 213, 271, 390, 463, 580, 652, 657, 686, 709, 736, 816, 901, 933, 986, 1214, 1278, 1396, 1444, 1612, 2103, 2436, 3100, 3181, 3452
Zero-point energy: 182 kJ/mol
Entropy at 298.15 K (vibrations below 60 cm^-1 counted as 60): 368.5 J/(mol K)
Rotational constants (GHz): 3.162, 1.772, 1.358